Electron affinities of radicals (computed, isolated molecules, 298.15 K, from a machine-learned potential, ±0.02 eV):

| radical | anion | electron affinity (eV) |
| --- | --- | --- |
| [CH2]C(=O)NC1C=CC=CC1=O | [CH2-]C(=O)NC1C=CC=CC1=O | 1.787 |
| CC(=O)[N]C1C=CC=CC1=O | CC(=O)[N-]C1C=CC=CC1=O | 2.978 |
| CC(=O)N[C]1C=CC=CC1=O | CC(=O)N[c-]1ccccc1=O | 2.495 |
| C[C]1C=CC=CC1=O | C[c-]1ccccc1=O | 2.207 |
| CC[C]1C=CC=CC1=O | CC[c-]1ccccc1=O | 2.254 |
| CO[C]1C=CC=CC1=O | CO[c-]1ccccc1=O | 2.202 |